# Isomers of C10H9ClOS (computed, isolated molecules, 298.15 K, from a machine-learned potential, ±2 kJ/mol)

isomer,enthalpy above the lowest of these (kJ/mol)
C[S@](=O)[C@@H]1C=C1c1ccc(Cl)cc1,244.4
CC(=O)CC(=S)c1ccc(Cl)cc1,0.0